Reaction enthalpies from bond strengths, computed (isolated molecules, 298.15 K, bond dissociation enthalpies in kcal/mol, from a machine-learned potential, ±0.5 kcal/mol):

COC(=O)c1cnn[nH]1 + O -> COC(=O)O + c1c[nH]nn1
Broken: C-C in COC(=O)c1cnn[nH]1 115.7, O-H in O 118.6
Formed: C-O in COC(=O)O 111.9, C-H in c1c[nH]nn1 121.4
ΔH = 234.3 - 233.3 = 1.0 kcal/mol

CC#CC=NOC(=O)CCN + O -> NCCC(=O)OO + CC#CC=N
Broken: O-N in CC#CC=NOC(=O)CCN 53.2, O-H in O 118.6
Formed: O-O in NCCC(=O)OO 46.3, N-H in CC#CC=N 92.0
ΔH = 171.8 - 138.3 = 33.5 kcal/mol

C=CCC(Cl)=NO + S -> C=CS + CC(Cl)=NO
Broken: C-C in C=CCC(Cl)=NO 88.7, S-H in S 90.9
Formed: C-S in C=CS 86.2, C-H in CC(Cl)=NO 91.0
ΔH = 179.6 - 177.2 = 2.4 kcal/mol